# Bond lengths and angles of CO[C@@H]1CCCC[C@H]1O[C@H]1CCCCN1, computed (isolated molecules, atoms numbered as in the SMILES, hydrogens last)

bond     length (Å)
C1-O2    1.418
O2-C3    1.419
C3-C4    1.521
C4-C5    1.524
C5-C6    1.524
C6-C7    1.524
C7-C8    1.521
C8-O9    1.423
O9-C10   1.405
C10-C11  1.513
C11-C12  1.527
C12-C13  1.525
C13-C14  1.520
C14-N15  1.458
C8-C3    1.521
N15-C10  1.452
C1-H16   1.094
C1-H17   1.089
C1-H18   1.087
C3-H19   1.097
C4-H20   1.094
C4-H21   1.090
C5-H22   1.094
C5-H23   1.091
C6-H24   1.090
C6-H25   1.094
C7-H26   1.091
C7-H27   1.093
C8-H28   1.098
C10-H29  1.108
C11-H30  1.090
C11-H31  1.091
C12-H32  1.090
C12-H33  1.094
C13-H34  1.092
C13-H35  1.091
C14-H36  1.103
C14-H37  1.089
N15-H38  1.014

angle       value (degrees)
C1-O2-C3    113.5
O2-C3-C4    108.4
O2-C3-C8    110.4
C4-C3-C8    110.7
C3-C4-C5    111.8
C4-C5-C6    110.8
C5-C6-C7    110.6
C6-C7-C8    111.6
C7-C8-O9    109.2
C7-C8-C3    111.3
O9-C8-C3    110.0
C8-O9-C10   114.9
O9-C10-C11  108.8
O9-C10-N15  110.4